Heats of reaction, computed (gas phase, 298.15 K, from a machine-learned potential, ±0.5 kcal/mol)

reaction: type | heat of reaction (kcal/mol)
CC(C)CC#N + O (water) → CC(C)CC(N)=O: addition of water to the C≡N bond | -16.2
CC(C)CC#N + C (methane) → CC (ethane) + CCCC#N: exchange of groups with methane | 4.7
CC(C)CC#N + C (methane) → CC#N (acetonitrile) + CC(C)C (isobutane): exchange of groups with methane | 2.7
CC(C)CC#N + ClCl (chlorine) → CC(C)(Cl)CC#N + Cl (hydrogen chloride): chlorination of a saturated carbon | -31.9
CC(C)CC#N + ClCl (chlorine) → CC(C)C(Cl)C#N + Cl (hydrogen chloride): chlorination of a saturated carbon | -24.3